## Electron affinities of radicals, calculated (isolated molecules, 298.15 K, ±0.5 kcal/mol)

radical: anion; electron affinity (kcal/mol)
- CP(C)C1=N[N]N=N1: CP(C)c1nn[n-]n1; 86.7
- CP(C)C1=NN=N[N]1: CP(C)c1nnn[n-]1; 87.0